## Computed isomers of C15H27N (gas phase, 298.15 K, machine-learned potential, ±0.011 eV)

| isomer | relative enthalpy (eV) |
| --- | --- |
| C=CC[C@H](C)[C@@]12CCC[C@]1(N)CC[C@@H](C)C2 | 0.000 |
| C=CC[C@H](C)[C@@]12CCC[C@]1(N)CC[C@H](C)C2 | 0.019 |
| C=CC[C@H](C)[C@]12CCC[C@@]1(N)CC[C@@H](C)C2 | 0.045 |
| C=CC[C@H](C)[C@]12CCC[C@]1(N)CC[C@H](C)C2 | 0.540 |